Calculated electron affinities of radicals (isolated molecules, 298.15 K, from a machine-learned potential, ±0.5 kcal/mol):

radical: anion | electron affinity (kcal/mol)
NCC1CC[C](C=O)C1: NCC1CC[C-](C=O)C1 | 36.7